## Calculated reaction thermochemistry (isolated molecules, 298.15 K, machine-learned potential, ±0.4 kcal/mol)

reaction: heat of reaction (kcal/mol) | ΔG (kcal/mol)
COC(=O)C=N + C (methane) ⇌ CC=N + COC=O (methyl formate): 6.0 | 3.9
COC=N + [H][H] (hydrogen) ⇌ COCN: -14.1 | -5.9